Electron affinities of radicals, computed (isolated molecules, 298.15 K, from a machine-learned potential, ±0.02 eV)

| radical | anion | electron affinity (eV) |
| --- | --- | --- |
| NC1CCC(CC[O])C1 | NC1CCC(CC[O-])C1 | 1.939 |
| [CH2]C(=O)NCNCS | [CH2-]C(=O)NCNCS | 1.979 |
| CC(=O)NCNC[S] | CC(=O)NCNC[S-] | 2.737 |
| CC(=O)[N]CNCS | CC(=O)[N-]CNCS | 3.109 |